Calculated conformers (isolated molecules, atoms numbered as in the SMILES, hydrogens last, machine-learned potential, ±0.004 eV)

CC#CCC(O)(O)SC

| conformer | shape | energy above the lowest (eV) |
| --- | --- | --- |
| 1 | C3-C4-C5-O6 -50°; C4-C5-O6-H15 44°; C4-C5-O7-H16 -177°; C4-C5-S8-C9 78° | 0.000 |
| 2 | C3-C4-C5-O6 -53°; C4-C5-O6-H15 45°; C4-C5-O7-H16 -175°; C4-C5-S8-C9 -65° | 0.008 |
| 3 | C3-C4-C5-O6 -50°; C4-C5-O6-H15 49°; C4-C5-O7-H16 -166°; C4-C5-S8-C9 -176° | 0.071 |
| 4 | C3-C4-C5-O6 57°; C4-C5-O6-H15 49°; C4-C5-O7-H16 178°; C4-C5-S8-C9 -59° | 0.092 |
| 5 | C3-C4-C5-O6 -62°; C4-C5-O6-H15 51°; C4-C5-O7-H16 -52°; C4-C5-S8-C9 180° | 0.100 |

N#Cc1cccc2cc(S)[nH]c12

| conformer | shape | energy above the lowest (eV) |
| --- | --- | --- |
| 1 | C8-C9-S10-H17 106° | 0.000 |
| 2 | C8-C9-S10-H17 -1° | 0.068 |